Enthalpies of isomers (computed, gas phase, 298.15 K):

C7H8O4 (±0.9 kJ/mol)

isomer,enthalpy above the lowest of these (kJ/mol)
CC(=O)O/C=C\C=C/C(=O)O,6
CC(=O)O/C=C/C=C\C(=O)O,4
CC(=O)O/C=C\C=C\C(=O)O,0
CC(=O)O/C=C/C=C/C(=O)O,0

C5H9ClN2O2 (±0.8 kJ/mol)

isomer,enthalpy above the lowest of these (kJ/mol)
NC/C=N\OC(=O)CCCl,6
NC/C=N/OC(=O)CCCl,0

C10H13NO2 (±1 kJ/mol)

isomer,enthalpy above the lowest of these (kJ/mol)
C=C[C@H](N/C=C/C#CC)OC(C)=O,10
C=C[C@H](N/C=C\C#CC)OC(C)=O,0

C13H13F3 (±3 kJ/mol)

isomer,enthalpy above the lowest of these (kJ/mol)
CC(C)[C@H]1C=C1c1ccc(C(F)(F)F)cc1,145
FC(F)(F)c1cccc(/C=C/CC2CC2)c1,63
Fc1ccc([C@H]2C=CCC[C@@H]2C(F)F)cc1,0

C11H10O2 (±1 kJ/mol)

isomer,enthalpy above the lowest of these (kJ/mol)
C#C/C=C\OCOc1ccccc1,0
C#C/C=C/OCOc1ccccc1,0

C7H15BO5 (±2 kJ/mol)

isomer,enthalpy above the lowest of these (kJ/mol)
COCC[C@H](C)OC(=O)CB(O)O,34
CC(C)(C)COC(=O)OCB(O)O,0
C[C@H](CCCO)OC(=O)CB(O)O,0

C7H12F3NOSi (±2 kJ/mol)

isomer,enthalpy above the lowest of these (kJ/mol)
C[Si](C)(C)/C=C/C=N/OC(F)(F)F,178
C[Si](C)(C)/C=N/C(=O)CC(F)(F)F,32
C[Si](C)(C)/N=C/C=C\OC(F)(F)F,31
C[Si](C)(C)C[C@H](C#N)OC(F)(F)F,21
C[Si](C)(C)[C@H]1NC(=O)[C@@H]1C(F)(F)F,11
C[Si](C)(C)[C@H](C#N)COC(F)(F)F,0

C7H13ClO (±0.8 kJ/mol)

isomer,enthalpy above the lowest of these (kJ/mol)
OCC[C@H]1CC[C@H](Cl)C1,2
OCC[C@H]1CC[C@@H](Cl)C1,0